Relaxed molecules, computed positions (Å). Atoms in the order of the SMILES, hydrogens last

CC#C[C@H]1NC(=O)[C@@H]1C(N)=O

Positions:
C1 0.523 2.963 2.634
C2 0.098 2.034 1.592
C3 -0.252 1.263 0.733
C4 -0.665 0.330 -0.305
N5 -0.194 0.658 -1.664
C6 0.533 -0.477 -1.837
O7 1.173 -0.930 -2.752
C8 0.159 -0.978 -0.434
C9 -0.615 -2.278 -0.401
N10 -0.055 -3.248 -1.166
O11 -1.614 -2.425 0.273
H12 1.453 3.451 2.355
H13 -0.233 3.728 2.799
H14 0.682 2.433 3.572
H15 -1.734 0.135 -0.260
H16 -0.331 1.466 -2.247
H17 1.010 -1.027 0.241
H18 0.618 -2.991 -1.871
H19 -0.559 -4.111 -1.261

O=C1OC[C@H](Oc2ccccc2)[C@@H]1CCO

Positions:
O1 2.589 0.127 2.557
C2 2.031 0.534 1.576
O3 1.435 1.743 1.533
C4 0.792 1.934 0.263
C5 0.642 0.536 -0.330
O6 -0.498 -0.122 0.189
C7 -1.727 0.251 -0.280
C8 -2.810 -0.401 0.311
C9 -4.099 -0.112 -0.103
C10 -4.325 0.829 -1.107
C11 -3.245 1.475 -1.686
C12 -1.939 1.196 -1.278
C13 1.863 -0.167 0.240
C14 1.806 -1.686 0.355
C15 3.184 -2.325 0.236
O16 4.173 -1.675 1.007
H17 -0.159 2.423 0.445
H18 1.425 2.566 -0.362
H19 0.623 0.537 -1.420
H20 -2.616 -1.127 1.087
H21 -4.932 -0.624 0.358
H22 -5.331 1.053 -1.429
H23 -3.404 2.209 -2.463
H24 -1.119 1.719 -1.745
H25 2.729 0.128 -0.360
H26 1.352 -1.951 1.311
H27 1.160 -2.092 -0.424
H28 3.524 -2.272 -0.800
H29 3.111 -3.382 0.504
H30 3.766 -1.328 1.810

N#CC[C@H]1CC[C@H](O)C1

Positions:
N1 1.285 1.024 3.014
C2 1.567 1.009 1.893
C3 1.875 0.964 0.461
C4 0.755 0.299 -0.342
C5 0.466 -1.161 0.080
C6 -1.069 -1.288 0.131
C7 -1.589 -0.065 -0.618
O8 -1.475 -0.227 -2.031
C9 -0.595 1.013 -0.231
H10 2.041 1.985 0.117
H11 2.811 0.421 0.335
H12 1.063 0.313 -1.385
H13 0.901 -1.382 1.055
H14 0.903 -1.856 -0.633
H15 -1.422 -1.245 1.162
H16 -1.437 -2.218 -0.304
H17 -2.617 0.190 -0.350
H18 -2.007 -0.982 -2.290
H19 -0.785 1.313 0.803
H20 -0.671 1.892 -0.870

CSC[SiH2]C(C)(C)C

Positions:
C1 0.580 -2.257 3.211
S2 -0.255 -1.045 2.174
C3 1.173 -0.306 1.367
Si4 0.719 1.140 0.249
C5 -0.432 0.676 -1.167
C6 -1.875 0.518 -0.678
C7 0.034 -0.633 -1.808
C8 -0.381 1.800 -2.208
H9 1.130 -2.972 2.601
H10 1.259 -1.764 3.904
H11 -0.186 -2.785 3.776
H12 1.865 0.066 2.127
H13 1.697 -1.060 0.776
H14 0.114 2.218 1.062
H15 1.998 1.632 -0.317
H16 -2.526 0.288 -1.525
H17 -1.971 -0.294 0.045
H18 -2.243 1.434 -0.212
H19 -0.598 -0.874 -2.668
H20 1.064 -0.564 -2.166
H21 -0.030 -1.466 -1.106
H22 -1.063 1.571 -3.033
H23 -0.689 2.758 -1.783
H24 0.620 1.920 -2.622

C/N=C(\CN)CC(=O)O

Positions:
C1 2.482 1.143 0.031
N2 1.482 0.487 0.859
C3 0.315 0.332 0.370
C4 -0.091 0.800 -1.011
N5 -1.479 0.494 -1.333
C6 -0.707 -0.339 1.244
C7 -1.068 -1.711 0.752
O8 -0.750 -2.191 -0.308
O9 -1.817 -2.378 1.649
H10 2.728 0.535 -0.844
H11 3.386 1.281 0.615
H12 2.146 2.120 -0.324
H13 0.033 1.886 -1.036
H14 0.629 0.393 -1.730
H15 -1.559 -0.478 -1.599
H16 -1.779 1.048 -2.123
H17 -1.632 0.239 1.277
H18 -0.309 -0.422 2.253
H19 -2.008 -3.239 1.256

C#CC/C=C\C=N\C#CC

Positions:
C1 4.029 0.819 -2.392
C2 2.863 0.517 -2.360
C3 1.456 0.118 -2.312
C4 1.298 -1.256 -1.723
C5 0.533 -1.600 -0.676
C6 -0.282 -0.695 0.107
N7 -0.988 -1.160 1.079
C8 -1.735 -0.306 1.801
C9 -2.439 0.370 2.516
C10 -3.286 1.192 3.373
H11 5.055 1.089 -2.422
H12 1.060 0.115 -3.330
H13 0.889 0.863 -1.757
H14 1.872 -2.032 -2.214
H15 0.499 -2.632 -0.358
H16 -0.290 0.369 -0.127
H17 -4.172 1.522 2.833
H18 -2.751 2.078 3.712
H19 -3.612 0.634 4.249